Bond dissociation enthalpies, computed (isolated molecules, 298.15 K, ±1.8 kJ/mol)

**FC(F)C1C=CCCC1**

| bond | radicals formed | bond dissociation enthalpy (kJ/mol) |
| --- | --- | --- |
| C-C | F[CH]F + [CH]1C=CCCC1 | 335 |
| C-H | FC(F)[C]1C=CCCC1 + [H] | 350 |
| C-H | FC(F)C1C=C[CH]CC1 + [H] | 352 |
| C-H | FC(F)C1C=CC[CH]C1 + [H] | 414 |
| C-H | FC(F)C1[CH]CCC=C1 + [H] | 415 |
| C-H | F[C](F)C1C=CCCC1 + [H] | 426 |
| C-H | FC(F)C1C=[C]CCC1 + [H] | 458 |
| C-H | FC(F)C1[C]=CCCC1 + [H] | 463 |
| C-F | [F] + F[CH]C1C=CCCC1 | 510 |

**FC1C=CCCC1**

| bond | radicals formed | bond dissociation enthalpy (kJ/mol) |
| --- | --- | --- |
| C-H | F[C]1C=CCCC1 + [H] | 351 |
| C-H | FC1C=C[CH]CC1 + [H] | 352 |
| C-H | FC1C=CC[CH]C1 + [H] | 413 |
| C-F | [F] + [CH]1C=CCCC1 | 414 |
| C-H | FC1[CH]CCC=C1 + [H] | 418 |
| C-H | FC1C=[C]CCC1 + [H] | 457 |
| C-H | FC1[C]=CCCC1 + [H] | 464 |

**FC1CC=CCC1**

| bond | radicals formed | bond dissociation enthalpy (kJ/mol) |
| --- | --- | --- |
| C-H | FC1C[CH]C=CC1 + [H] | 352 |
| C-H | FC1[CH]C=CCC1 + [H] | 357 |
| C-H | F[C]1CC=CCC1 + [H] | 412 |
| C-H | FC1[CH]CC=CC1 + [H] | 419 |
| C-H | FC1C[C]=CCC1 + [H] | 460 |
| C-H | FC1CC=[C]CC1 + [H] | 460 |
| C-F | [F] + [CH]1CC=CCC1 | 482 |